Calculated geometry and vibrations (gas phase, Å, at the energy minimum)

NC(=O)c1ccncc1C1CC1, C9H10N2O:

Frequencies (harmonic, cm-1): 36, 98, 110, 165, 189, 258, 296, 314, 369, 375, 441, 500, 559, 580, 600, 632, 721, 744, 791, 801, 815, 847, 876, 914, 941, 958, 1004, 1055, 1060, 1093, 1100, 1113, 1131, 1148, 1194, 1210, 1222, 1245, 1251, 1326, 1388, 1403, 1447, 1473, 1507, 1529, 1593, 1625, 1637, 1751, 3133, 3161, 3164, 3183, 3189, 3219, 3225, 3254, 3593, 3734
Zero-point energy: 468 kJ/mol
Entropy at 298.15 K (vibrations below 60 cm^-1 counted as 60): 419.9 J/(mol K)
Rotational constants (GHz): 1.136, 1.008, 0.558

22
NC(=O)c1ccncc1C1CC1 C9H10N2O
N 1.0121 -2.6952 -0.3514
H 0.8355 3.3761 0.2727
C -1.9672 0.6240 1.0690
H -2.5983 -1.4157 0.5040
H -2.4341 1.5947 1.1585
C -0.0399 -0.5085 -0.2844
C 1.2252 0.1006 -0.3265
C -0.0615 -1.9062 -0.3237
O 2.5544 1.9992 -0.8214
C 1.5139 1.5806 -0.3483
H -1.0129 -2.4193 -0.3468
H -0.2101 2.0526 0.6877
N 0.5850 2.4075 0.1913
H 3.3269 -0.2558 -0.4311
H -3.5036 -0.0988 -0.3600
C -2.6111 -0.3908 0.1707
C 2.2019 -2.0927 -0.3709
H 3.0677 -2.7407 -0.3930
C 2.3513 -0.7152 -0.3790
C -1.3240 0.2506 -0.2543
H -1.4918 0.2525 1.9654
H -1.4193 1.0004 -1.0285

NC(=O)c1ccncc1Cl, C6H5ClN2O:

Frequencies (harmonic, cm-1): 25, 120, 208, 227, 295, 306, 351, 421, 452, 478, 530, 595, 623, 710, 719, 791, 795, 875, 946, 1006, 1054, 1101, 1118, 1151, 1212, 1254, 1293, 1392, 1434, 1507, 1580, 1628, 1630, 1753, 3187, 3193, 3224, 3600, 3739
Zero-point energy: 278 kJ/mol
Entropy at 298.15 K (vibrations below 60 cm^-1 counted as 60): 385.8 J/(mol K)
Rotational constants (GHz): 1.474, 1.193, 0.668

15
NC(=O)c1ccncc1Cl C6H5ClN2O
H -0.9248 -1.4496 2.8504
H 1.1060 -1.4261 1.3993
C -0.9425 0.5339 -0.3733
C 0.2355 -0.1418 -0.0586
C 0.2187 -0.8739 1.1295
O 2.3215 -1.1077 -0.5924
C -0.9123 -0.8885 1.9264
H 1.1147 1.4413 -1.9997
H -2.9497 0.9805 0.2247
N 1.8007 0.7658 -1.7238
N -2.0366 -0.2336 1.6186
C 1.5339 -0.2116 -0.8313
Cl -1.1809 1.4751 -1.8122
H 2.6557 0.6800 -2.2425
C -2.0399 0.4561 0.4849

NC(=O)c1ccncc1S, C6H6N2OS:

Frequencies (harmonic, cm-1): 56, 119, 197, 210, 280, 331, 352, 360, 399, 439, 472, 559, 579, 628, 717, 726, 795, 800, 856, 928, 947, 988, 1063, 1103, 1126, 1152, 1214, 1256, 1308, 1388, 1428, 1512, 1579, 1617, 1631, 1744, 2672, 3168, 3183, 3201, 3602, 3739
Zero-point energy: 302 kJ/mol
Entropy at 298.15 K (vibrations below 60 cm^-1 counted as 60): 392.0 J/(mol K)
Rotational constants (GHz): 1.497, 1.178, 0.684

16
NC(=O)c1ccncc1S C6H6N2OS
C 1.8216 -1.2247 0.4850
N 1.2064 -1.7978 1.5122
S 2.2544 0.3208 -1.6717
H -1.8134 -0.3995 1.0861
N -1.7610 1.7700 -0.3607
C -0.1155 0.0214 -0.1690
H -2.2147 2.4936 -0.8890
O -0.6923 1.0955 -2.2275
H -0.5768 -1.9859 2.5271
C 1.2223 -0.3184 -0.4021
C -0.8571 1.0025 -1.0226
H 2.8598 -1.4952 0.3348
H 1.2500 0.7600 -2.4425
C -0.7672 -0.5972 0.8996
H -1.7355 1.8473 0.6379
C -0.0811 -1.4923 1.7023

NC(=O)c1cnccc1C=O, C7H6N2O2:

Frequencies (harmonic, cm-1): 49, 94, 117, 183, 227, 264, 319, 361, 369, 418, 481, 556, 576, 623, 672, 734, 779, 793, 851, 868, 965, 1005, 1019, 1062, 1097, 1146, 1181, 1239, 1259, 1314, 1386, 1425, 1438, 1520, 1606, 1629, 1631, 1749, 1754, 3050, 3171, 3185, 3215, 3601, 3738
Zero-point energy: 327 kJ/mol
Entropy at 298.15 K (vibrations below 60 cm^-1 counted as 60): 404.6 J/(mol K)
Rotational constants (GHz): 1.396, 1.170, 0.660

17
NC(=O)c1cnccc1C=O C7H6N2O2
O 0.8727 1.0046 -2.1931
C 0.8381 -0.0485 -1.5842
C -0.3177 -0.2903 2.4663
H -0.5675 -0.3800 3.5150
H 1.8331 -1.5880 0.4198
O -2.2328 2.4121 -0.0917
C 1.0001 -0.9759 0.7429
H -1.3307 1.5094 -1.6478
C -1.4650 1.6072 -0.5658
H 1.5341 -1.2081 -3.0910
H 1.0290 -2.1004 -1.7026
N 1.2628 -1.2221 -2.1241
C 0.3626 -0.1313 -0.1674
C -1.0127 0.5907 1.6498
N 0.6800 -1.0659 2.0333
H -1.8144 1.2037 2.0349
C -0.6717 0.6827 0.3058

NC(=O)c1cnccc1Cl, C6H5ClN2O:

Frequencies (harmonic, cm-1): 43, 120, 200, 216, 295, 312, 347, 394, 450, 500, 530, 582, 634, 704, 727, 786, 796, 844, 966, 1006, 1059, 1101, 1109, 1161, 1215, 1255, 1297, 1388, 1438, 1502, 1593, 1622, 1631, 1751, 3185, 3203, 3220, 3601, 3739
Zero-point energy: 278 kJ/mol
Entropy at 298.15 K (vibrations below 60 cm^-1 counted as 60): 386.6 J/(mol K)
Rotational constants (GHz): 1.460, 1.203, 0.677

15
NC(=O)c1cnccc1Cl C6H5ClN2O
H 0.4119 2.5330 -1.5639
C -0.8921 -1.2017 1.0651
N -2.1689 -1.3528 0.6411
Cl -1.9440 1.5246 -0.4706
O -0.4361 -1.8369 1.9974
N 2.3238 0.0463 -0.3353
C 1.9622 1.1568 -0.9841
C -0.3319 0.8898 -0.3993
H -2.7636 -1.9321 1.2058
C 0.6585 1.6216 -1.0411
H 1.6461 -1.5177 0.8240
H 2.7536 1.7055 -1.4770
C 0.0023 -0.2743 0.2867
C 1.3593 -0.6276 0.2815
H -2.5813 -0.7345 -0.0302

NC(=O)c1cnccc1S, C6H6N2OS:

Frequencies (harmonic, cm-1): 62, 122, 199, 220, 287, 336, 360, 384, 405, 437, 499, 544, 578, 647, 704, 733, 793, 802, 849, 934, 961, 1004, 1073, 1099, 1124, 1165, 1221, 1257, 1318, 1394, 1433, 1507, 1584, 1618, 1628, 1733, 2643, 3166, 3180, 3200, 3605, 3742
Zero-point energy: 302 kJ/mol
Entropy at 298.15 K (vibrations below 60 cm^-1 counted as 60): 389.9 J/(mol K)
Rotational constants (GHz): 1.472, 1.206, 0.682

16
NC(=O)c1cnccc1S C6H6N2OS
H 0.4236 -3.2223 -1.5164
O -1.0965 2.0326 1.2038
C -0.0137 0.1308 0.2349
H -1.4217 -1.7389 -2.2037
C 0.2827 -2.2697 -1.0230
N 1.1382 -1.9853 -0.0347
S -2.2612 0.7801 -1.3331
H 1.9989 1.5440 1.0262
H 1.1405 2.8033 1.8340
H -2.2139 1.6474 -0.3095
C -0.7489 -1.4358 -1.4139
C 0.9714 -0.8077 0.5595
N 1.1403 1.8967 1.4024
C -0.0597 1.4284 0.9712
C -0.9316 -0.2079 -0.7734
H 1.6515 -0.5958 1.3758